Calculated positions (Å) and forces (kJ/mol/Å, ±0.9), a distorted molecule. Atoms in the order of the SMILES, hydrogens last

**CO[C@@](O)(Cc1ccncc1)C(C)=O**

Energy above the relaxed shape: 231.6 kJ/mol

27
positions, forces
C -2.301 0.711 -2.581 436.3 301.0 184.3
O -1.296 -0.194 -2.050 -163.4 20.9 -133.8
C -0.966 0.026 -0.693 265.8 82.8 -317.6
O -1.966 0.194 0.074 -460.3 126.8 373.5
C -0.229 -1.182 -0.385 105.4 -261.9 304.4
C 0.548 -1.072 0.957 -326.8 -9.1 134.1
C -0.131 -1.053 2.229 -234.8 -116.9 -380.2
C 0.548 -0.953 3.377 25.9 21.2 -57.0
N 1.829 -0.761 3.429 401.0 10.0 -70.6
C 2.567 -0.786 2.266 -861.8 -71.2 83.6
C 1.873 -0.923 1.053 299.7 -1.0 -40.2
C -0.115 1.286 -0.634 129.5 -286.5 -182.4
C 1.025 1.352 -1.498 202.8 271.9 -276.4
O -0.414 2.202 0.015 -180.8 333.3 292.7
H -3.155 0.792 -1.997 -165.0 -49.5 89.1
H -1.781 1.814 -2.421 -137.8 -209.6 -92.8
H -2.447 0.511 -3.595 -19.4 -38.1 -125.3
H -1.956 1.095 0.501 20.4 -97.1 -72.9
H 0.453 -1.562 -1.085 102.6 33.0 -138.8
H -0.964 -2.011 -0.378 8.7 48.9 52.9
H -1.224 -1.274 2.161 97.0 44.2 49.0
H 0.083 -0.996 4.288 -126.4 -7.4 204.3
H 3.497 -0.578 2.325 601.0 103.6 40.3
H 2.463 -0.950 0.160 33.8 6.2 -49.4
H 0.659 1.601 -2.535 -8.5 22.9 87.9
H 1.589 0.529 -1.785 67.4 -207.7 34.2
H 1.776 2.159 -1.250 -112.1 -70.6 6.9